Relaxed molecules: calculated positions (Å); atoms in no particular order

26
C8H15NO2
H -2.454 -0.930 0.990
C 0.001 1.077 -0.169
H -1.356 -1.285 -0.350
H -2.043 0.463 -1.951
C -2.361 1.117 -1.127
H -1.833 1.447 0.907
H -3.398 0.866 -0.898
C -1.492 0.820 0.078
C 3.644 -2.078 0.325
H -1.394 2.778 -1.819
O 1.672 -1.094 -1.072
N -2.310 2.540 -1.463
H -0.586 -0.302 2.432
H 3.124 -2.963 -0.033
H 1.318 0.700 1.555
O 2.717 -1.159 0.911
H -2.966 2.749 -2.203
C -0.324 -0.734 1.466
C 0.765 0.150 0.797
H 4.163 -1.612 -0.508
H 0.250 0.795 -1.194
H 4.339 -2.335 1.115
C -1.515 -0.640 0.519
C 1.745 -0.741 0.079
H 0.017 -1.753 1.645
H 0.274 2.122 -0.027

SMILES: COC(=O)[C@@H]1CC[C@H](CN)C1


19
C6H10O2Si
Si 2.566 1.487 1.215
H -3.289 -2.062 0.323
C -2.352 -0.238 -0.243
O -3.007 0.454 0.503
C -0.015 0.440 -0.944
C -1.337 0.421 -1.137
H 2.593 -0.111 -0.645
H 2.494 -0.952 0.923
H -1.761 0.961 -1.976
H 0.622 0.993 -1.624
C 0.627 -0.260 0.199
O -0.038 -0.889 1.002
H -1.659 -2.255 -0.377
C -2.596 -1.707 -0.434
C 2.112 -0.119 0.334
H 2.067 2.634 0.433
H -3.024 -1.866 -1.425
H 1.963 1.502 2.557
H 4.035 1.569 1.316

SMILES: CC(=O)/C=C\C(=O)C[SiH3]